# Geometry and vibrations of CC[C@@H]1C[C@@H](S(C)(=O)=O)CCC1=O, C9H16O3S, computed (gas phase, Å, at the energy minimum)

Vibrational wavenumbers, cm⁻¹: 35, 65, 75, 123, 163, 181, 192, 205, 232, 242, 291, 296, 318, 347, 413, 436, 444, 479, 513, 569, 624, 658, 720, 768, 779, 800, 849, 883, 923, 954, 967, 978, 984, 1040, 1041, 1088, 1107, 1132, 1148, 1167, 1171, 1174, 1222, 1251, 1294, 1302, 1319, 1332, 1351, 1356, 1362, 1376, 1382, 1385, 1415, 1419, 1461, 1464, 1482, 1484, 1492, 1502, 1507, 1519, 1770, 3026, 3035, 3038, 3040, 3040, 3056, 3064, 3068, 3081, 3089, 3104, 3113, 3132, 3133, 3167, 3180
Zero-point energy: 154.9 kcal/mol
Entropy at 298.15 K (vibrations below 60 cm^-1 counted as 60): 482.6 J/(mol K)
Rotational constants (GHz): 1.275, 0.489, 0.418

29
CC[C@@H]1C[C@@H](S(C)(=O)=O)CCC1=O C9H16O3S
C 1.452 -3.299 -0.912
H -0.920 -0.643 2.795
H -3.101 3.024 -1.255
H -1.662 -0.664 1.178
H 0.366 2.485 0.151
H 1.982 0.732 0.223
C 1.080 0.528 -0.360
C -0.471 1.091 1.572
O 1.018 -1.977 1.933
C -2.309 2.937 -0.514
O -2.195 0.374 -0.898
H 2.223 -1.446 -1.685
H -0.168 -1.155 -0.818
C -0.768 -0.404 1.745
H 0.642 -3.381 -1.637
C 1.871 -1.847 -0.732
C -0.017 1.462 0.159
H 1.304 0.766 -1.399
C 0.386 -1.225 1.223
H 0.345 1.366 2.245
O -0.782 1.853 -2.304
H -1.684 3.824 -0.527
S -1.359 1.536 -1.029
H 2.284 -3.904 -1.271
C 0.738 -0.966 -0.231
H -2.737 2.758 0.467
H -1.334 1.682 1.877
H 2.703 -1.786 -0.028
H 1.113 -3.722 0.032